Electron affinities of radicals, calculated (gas phase, 298.15 K, from a machine-learned potential, ±0.5 kcal/mol):

radical              anion                 electron affinity (kcal/mol)
CC(=O)[CH]C(C)(C)C   CC(=O)[CH-]C(C)(C)C   42.1
[CH2]C(=O)CC(C)(C)C  [CH2-]C(=O)CC(C)(C)C  44.1
[O]C1CCOCC1          [O-]C1CCOCC1          48.9